# Bonds broken and formed (computed, isolated molecules, 298.15 K, bond dissociation enthalpies in kcal/mol, ±0.5 kcal/mol)

FC(F)(F)c1ccc(C=CCCl)cc1 + N (ammonia) → NC=CCCl + FC(F)(F)c1ccccc1 (trifluoromethylbenzene): ΔH 7.3 kcal/mol
  broken: C-C in FC(F)(F)c1ccc(C=CCCl)cc1 117.4, N-H in N (ammonia) 107.2
  formed: C-N in NC=CCCl 104.2, C-H in FC(F)(F)c1ccccc1 (trifluoromethylbenzene) 113.1

FC(F)C=CBr + C (methane) → CBr (bromomethane) + C=CC(F)F: ΔH 2.3 kcal/mol
  broken: Br-C in FC(F)C=CBr 79.6, C-H in C (methane) 104.7
  formed: Br-C in CBr (bromomethane) 70.2, C-H in C=CC(F)F 111.8